Calculated conformers of CP(C)COS(C)(=O)=O (gas phase, atoms numbered as in the SMILES, hydrogens last, from a machine-learned potential, ±0.1 kcal/mol)

conformer: shape | energy above the lowest (kcal/mol)
1: C1-P2-C4-O5 -54°; P2-C4-O5-S6 125°; C4-O5-S6-C7 86° | 0.00
2: C1-P2-C4-O5 53°; P2-C4-O5-S6 -147°; C4-O5-S6-C7 -81° | 0.07
3: C1-P2-C4-O5 -51°; P2-C4-O5-S6 179°; C4-O5-S6-C7 180° | 0.20
4: C1-P2-C4-O5 176°; P2-C4-O5-S6 -175°; C4-O5-S6-C7 -177° | 1.57
5: C1-P2-C4-O5 175°; P2-C4-O5-S6 -139°; C4-O5-S6-C7 -79° | 2.06